## Conformers, calculated (isolated molecules, atoms numbered as in the SMILES, hydrogens last, from a machine-learned potential, ±0.4 kJ/mol)

### C#CC/C=C/C=C/Cc1ccccc1

conformer  shape                                                                       energy above the lowest (kJ/mol)
1          C2-C3-C4-C5 0°; C4-C5-C6-C7 180°; C6-C7-C8-C9 0°; C7-C8-C9-C10 -89°         0.00
2          C2-C3-C4-C5 122°; C4-C5-C6-C7 179°; C6-C7-C8-C9 -1°; C7-C8-C9-C10 -89°      2.44
3          C2-C3-C4-C5 124°; C4-C5-C6-C7 179°; C6-C7-C8-C9 -120°; C7-C8-C9-C10 -117°   2.99
4          C2-C3-C4-C5 -124°; C4-C5-C6-C7 179°; C6-C7-C8-C9 118°; C7-C8-C9-C10 115°    3.04
5          C2-C3-C4-C5 -123°; C4-C5-C6-C7 180°; C6-C7-C8-C9 -119°; C7-C8-C9-C10 -104°  3.39

### C#CC/C=C/C=C\Cc1ccccc1

conformer  shape                                                                       energy above the lowest (kJ/mol)
1          C2-C3-C4-C5 -2°; C4-C5-C6-C7 180°; C6-C7-C8-C9 109°; C7-C8-C9-C10 -64°      0.00
2          C2-C3-C4-C5 124°; C4-C5-C6-C7 180°; C6-C7-C8-C9 -109°; C7-C8-C9-C10 -125°   3.20
3          C2-C3-C4-C5 124°; C4-C5-C6-C7 -180°; C6-C7-C8-C9 -107°; C7-C8-C9-C10 -123°  3.24
4          C2-C3-C4-C5 122°; C4-C5-C6-C7 179°; C6-C7-C8-C9 118°; C7-C8-C9-C10 -55°     3.51
5          C2-C3-C4-C5 125°; C4-C5-C6-C7 -178°; C6-C7-C8-C9 115°; C7-C8-C9-C10 -61°    3.51

### C#CC/C=C\C=C/Cc1ccccc1

conformer  shape                                                                        energy above the lowest (kJ/mol)
1          C2-C3-C4-C5 -129°; C4-C5-C6-C7 -180°; C6-C7-C8-C9 -109°; C7-C8-C9-C10 -125°  0.00
2          C2-C3-C4-C5 129°; C4-C5-C6-C7 179°; C6-C7-C8-C9 114°; C7-C8-C9-C10 123°      0.07
3          C2-C3-C4-C5 126°; C4-C5-C6-C7 179°; C6-C7-C8-C9 -111°; C7-C8-C9-C10 -123°    0.18
4          C2-C3-C4-C5 -144°; C4-C5-C6-C7 -176°; C6-C7-C8-C9 106°; C7-C8-C9-C10 127°    0.65